**Bond dissociation enthalpy by substituent (calculated, gas phase, 298.15 K, from a machine-learned potential, ±2 kJ/mol)**

substituent	molecule	product	bond dissociation enthalpy (kJ/mol)
tert-butyl	COC(=O)CNCC(C)(C)C	[CH2]C(=O)OC + CC(C)(C)C[NH]	327
aminomethyl	COC(=O)CNCCN	[CH2]C(=O)OC + [NH]CCN	329
carboxy	COC(=O)CNCC(=O)O	[CH2]C(=O)OC + [NH]CC(=O)O	329
benzyl	COC(=O)CNCCc1ccccc1	[CH2]C(=O)OC + [NH]CCc1ccccc1	332
vinyl	C=CCNCC(=O)OC	C=CC[NH] + [CH2]C(=O)OC	333
cyano	COC(=O)CNCC#N	[CH2]C(=O)OC + N#CC[NH]	340
acetoxy	COC(=O)CNCOC(C)=O	[CH2]C(=O)OC + CC(=O)OC[NH]	340
bromo	COC(=O)CNCBr	[CH2]C(=O)OC + [NH]CBr	351

substituent	molecule	product	bond dissociation enthalpy (kJ/mol)
methylthio	COCOC(=O)C(O)SC	COCOC(=O)C([O])SC + [H]	440
acetyl	COCOC(=O)C(O)C(C)=O	COCOC(=O)C([O])C(C)=O + [H]	453
fluoro	COCOC(=O)C(O)F	COCOC(=O)C([O])F + [H]	456
isopropyl	COCOC(=O)C(O)C(C)C	COCOC(=O)C([O])C(C)C + [H]	462
formyl	COCOC(=O)C(O)C=O	COCOC(=O)C([O])C=O + [H]	464
methoxycarbonyl	COCOC(=O)C(O)C(=O)OC	COCOC(=O)C([O])C(=O)OC + [H]	466
nitro	COCOC(=O)C(O)[N+](=O)[O-]	COCOC(=O)C([O])[N+](=O)[O-] + [H]	468
vinyl	C=CC(O)C(=O)OCOC	C=CC([O])C(=O)OCOC + [H]	470

substituent	molecule	product	bond dissociation enthalpy (kJ/mol)
vinyl	C=CCCCN	[CH2]C=C + [CH2]CN	313
phenyl	NCCCc1ccccc1	[CH2]CN + [CH2]c1ccccc1	326
amino	NCCCN	[CH2]N + [CH2]CN	346
cyclopropyl	NCCCC1CC1	[CH2]CN + [CH2]C1CC1	361
carboxy	NCCCC(=O)O	[CH2]CN + [CH2]C(=O)O	364
isopropyl	CC(C)CCCN	[CH2]C(C)C + [CH2]CN	372
carboxymethyl	NCCCCC(=O)O	[CH2]CN + [CH2]CC(=O)O	375
hydroxymethyl	NCCCCO	[CH2]CN + [CH2]CO	387